Computed geometry (isolated molecules, Å, at the energy minimum):

**C#C[C@@H]1CC[C@](NC)(C(=O)N(c2cnncc2C)C(F)(F)F)NC1, C15H18F3N5O**

Rotational constants (GHz): 0.343, 0.197, 0.172

42
C#C[C@@H]1CC[C@](NC)(C(=O)N(c2cnncc2C)C(F)(F)F)NC1
C 2.636 1.491 -0.051
C 2.223 -2.625 0.421
C 2.215 1.544 -1.518
H 0.290 -2.197 0.836
H 0.445 1.068 -2.672
H -3.981 -2.426 -1.089
H -1.201 -1.758 2.747
F -1.901 1.195 3.258
C 0.226 0.432 1.387
N 1.186 -1.750 0.972
H -0.377 -0.698 -1.105
H 0.125 1.773 -1.094
C -2.967 0.111 -1.176
H -3.038 -0.328 -2.170
C -3.336 -2.204 -0.249
C -1.812 -1.852 1.858
H 1.271 -1.017 -1.610
C 2.380 2.893 -2.052
C 2.496 4.017 -2.474
C -1.915 1.405 1.945
N -1.184 0.422 1.204
N 2.475 0.135 0.467
H -2.178 0.859 -1.170
H 2.053 2.232 0.507
C 1.132 -0.397 0.414
H 3.687 1.758 0.043
H 2.051 -3.620 0.825
H 2.777 0.112 1.434
N -2.428 -3.017 1.698
H 3.203 -2.287 0.738
F -1.449 2.619 1.709
H 2.609 5.003 -2.850
H -3.908 0.619 -0.965
H 2.223 -2.690 -0.671
F -3.193 1.374 1.559
C -1.900 -0.793 0.949
H 2.853 0.858 -2.082
C 0.766 1.066 -1.630
C -2.721 -0.949 -0.152
N -3.195 -3.196 0.621
O 0.716 1.146 2.223
C 0.645 -0.331 -1.037

**CSCNS(=O)(=O)c1ccccc1, C8H11NO2S2**

Rotational constants (GHz): 1.100, 0.370, 0.327

24
CSCNS(=O)(=O)c1ccccc1
C -1.278 -1.532 0.353
H 1.896 2.992 2.904
C -1.224 -3.266 -1.319
H -1.024 -2.613 -3.355
O -1.599 1.284 1.060
H -1.441 -3.624 0.787
H 1.063 1.483 -0.946
C -1.132 -0.584 -0.655
N 0.583 1.433 -0.056
H 0.726 0.800 1.905
H -0.952 -0.200 -2.756
O -1.433 1.887 -1.360
C 1.327 0.759 1.000
H 3.196 3.779 1.988
H 1.543 -0.286 0.762
H -1.265 -4.314 -1.579
S 2.916 1.550 1.265
C -1.038 -0.960 -1.993
C -1.322 -2.879 0.013
H -1.377 -1.208 1.379
H 1.602 3.558 1.239
C -1.086 -2.309 -2.321
C 2.332 3.124 1.917
S -1.015 1.124 -0.231

**NC(=O)/C=C/C(=O)OCC(=O)O, C6H7NO5**

Rotational constants (GHz): 2.930, 0.341, 0.334

19
NC(=O)/C=C/C(=O)OCC(=O)O
C 3.267 0.298 -0.639
O -2.466 -1.866 -0.183
H 3.406 1.153 -2.518
C 1.792 0.519 -0.651
N 3.903 0.735 -1.756
H 1.480 -0.402 1.213
O -4.380 -0.880 0.467
H 4.897 0.615 -1.820
C 1.040 0.104 0.366
C -3.046 -1.053 0.477
H 1.326 1.017 -1.493
H -2.728 -0.352 2.464
O -1.003 -0.208 1.437
C -0.421 0.327 0.343
O 3.848 -0.225 0.291
C -2.411 -0.094 1.457
O -1.032 0.913 -0.513
H -4.738 -1.519 -0.162
H -2.732 0.918 1.220

**NC(=O)/C=C\C(=O)OCC(=O)O, C6H7NO5**

Rotational constants (GHz): 2.524, 0.408, 0.384

19
NC(=O)/C=C\C(=O)OCC(=O)O
C -0.099 2.358 -1.057
C -1.305 -2.029 0.607
H 3.104 1.586 -1.711
O -1.549 -0.692 0.214
O 1.647 3.563 -2.012
H -2.279 -2.495 0.725
O -0.282 -3.352 2.242
H -1.868 1.583 -0.304
C -0.836 1.364 -0.538
H 1.861 0.578 -0.988
C 1.320 2.490 -1.526
C -0.569 -2.078 1.927
N 2.161 1.449 -1.396
H -0.730 -2.566 -0.144
H 0.171 -3.334 3.095
O 0.618 -0.565 -0.322
C -0.461 -0.028 -0.222
H -0.607 3.302 -1.200
O -0.297 -1.132 2.609

**CSC(=N)Cc1ccncc1, C8H10N2S**

Rotational constants (GHz): 2.993, 0.427, 0.425

21
CSC(=N)Cc1ccncc1
H -1.379 -0.210 -0.180
C -0.369 0.377 1.300
N 0.748 -1.040 -3.452
H 1.356 1.425 0.631
H 0.527 1.823 -1.694
C 0.997 -1.863 -2.430
H 0.386 0.909 -3.991
C 0.587 0.251 -3.156
C -1.972 0.777 3.466
H 1.128 -2.907 -2.683
C 0.667 0.764 -1.866
C 0.929 -0.099 -0.806
H 1.679 -0.203 1.196
C 1.092 -1.448 -1.108
H -2.337 -0.237 3.336
H 1.291 -2.169 -0.326
H -2.568 1.456 2.864
N -1.490 0.056 0.798
H -2.010 1.064 4.514
S -0.246 0.878 2.981
C 0.985 0.399 0.606